Conformers, calculated (gas phase, atoms numbered as in the SMILES, hydrogens last, from a machine-learned potential, ±0.004 eV)

NC(=O)CO[SiH2]c1ccc(Cl)cc1

conformer,shape,energy above the lowest (eV)
1,H14-N1-C2-O3 178°; N1-C2-C4-O5 0°; C2-C4-O5-Si6 -177°; C4-O5-Si6-C7 58°; O5-Si6-C7-C8 -120°,0.000
2,H14-N1-C2-O3 2°; N1-C2-C4-O5 0°; C2-C4-O5-Si6 -172°; C4-O5-Si6-C7 58°; O5-Si6-C7-C8 -119°,0.001
3,H14-N1-C2-O3 179°; N1-C2-C4-O5 -1°; C2-C4-O5-Si6 -178°; C4-O5-Si6-C7 58°; O5-Si6-C7-C8 45°,0.001
4,H14-N1-C2-O3 -179°; N1-C2-C4-O5 -1°; C2-C4-O5-Si6 -180°; C4-O5-Si6-C7 177°; O5-Si6-C7-C8 -83°,0.025
5,H14-N1-C2-O3 177°; N1-C2-C4-O5 10°; C2-C4-O5-Si6 101°; C4-O5-Si6-C7 -78°; O5-Si6-C7-C8 -96°,0.033

CC[C@H](CO)OP(=O)(O)O

conformer,shape,energy above the lowest (eV)
1,C1-C2-C3-C4 -176°; C2-C3-C4-O5 -173°; C3-C4-O5-H19 -48°; C2-C3-O6-P7 -162°; C3-O6-P7-O8 23°; hydrogen bond O5-H···O8 2.28 Å; hydrogen bond O9-H···O5 2.05 Å,0.000
2,C1-C2-C3-C4 -177°; C2-C3-C4-O5 175°; C3-C4-O5-H19 91°; C2-C3-O6-P7 -179°; C3-O6-P7-O8 -86°; hydrogen bond O5-H···O8 1.99 Å; hydrogen bond O10-H···O5 2.16 Å,0.028
3,C1-C2-C3-C4 -66°; C2-C3-C4-O5 -173°; C3-C4-O5-H19 -47°; C2-C3-O6-P7 -161°; C3-O6-P7-O8 22°; hydrogen bond O5-H···O8 2.24 Å; hydrogen bond O9-H···O5 2.04 Å,0.064
4,C1-C2-C3-C4 179°; C2-C3-C4-O5 162°; C3-C4-O5-H19 59°; C2-C3-O6-P7 -156°; C3-O6-P7-O8 -61°; hydrogen bond O5-H···O8 1.89 Å,0.142
5,C1-C2-C3-C4 -70°; C2-C3-C4-O5 174°; C3-C4-O5-H19 158°; C2-C3-O6-P7 -128°; C3-O6-P7-O8 -178°; hydrogen bond O10-H···O5 1.78 Å,0.156

NC[C@]1(C[C@H](O)Cc2ccccc2)C[C@H](S(N)(=O)=O)CS1

conformer,shape,energy above the lowest (eV)
1,H22-N1-C2-C3 179°; N1-C2-C3-C4 50°; C2-C3-C4-C5 52°; C3-C4-C5-O6 -83°; C4-C5-O6-H29 17°; hydrogen bond O6-H···N1 1.96 Å,0.000
2,H22-N1-C2-C3 72°; N1-C2-C3-C4 179°; C2-C3-C4-C5 63°; C3-C4-C5-O6 -84°; C4-C5-O6-H29 -176°,0.046
3,H22-N1-C2-C3 159°; N1-C2-C3-C4 66°; C2-C3-C4-C5 -172°; C3-C4-C5-O6 -71°; C4-C5-O6-H29 29°,0.050
4,H22-N1-C2-C3 -63°; N1-C2-C3-C4 -70°; C2-C3-C4-C5 74°; C3-C4-C5-O6 -88°; C4-C5-O6-H29 -65°; hydrogen bond N1-H···O6 2.08 Å,0.110
5,H22-N1-C2-C3 -155°; N1-C2-C3-C4 -57°; C2-C3-C4-C5 -48°; C3-C4-C5-O6 -60°; C4-C5-O6-H29 -172°,0.111

NC[C@]1(C[C@@H](O)Cc2ccccc2)C[C@H](S(N)(=O)=O)CS1

conformer,shape,energy above the lowest (eV)
1,H22-N1-C2-C3 -159°; N1-C2-C3-C4 77°; C2-C3-C4-C5 -78°; C3-C4-C5-O6 70°; C4-C5-O6-H29 -54°; hydrogen bond N1-H···O19 2.21 Å; hydrogen bond O6-H···N1 1.80 Å,0.000
2,H22-N1-C2-C3 -179°; N1-C2-C3-C4 -52°; C2-C3-C4-C5 -48°; C3-C4-C5-O6 81°; C4-C5-O6-H29 -18°; hydrogen bond O6-H···N1 1.91 Å,0.016
3,H22-N1-C2-C3 53°; N1-C2-C3-C4 -174°; C2-C3-C4-C5 -178°; C3-C4-C5-O6 73°; C4-C5-O6-H29 171°,0.033
4,H22-N1-C2-C3 167°; N1-C2-C3-C4 -59°; C2-C3-C4-C5 -179°; C3-C4-C5-O6 73°; C4-C5-O6-H29 171°,0.036
5,H22-N1-C2-C3 -57°; N1-C2-C3-C4 -57°; C2-C3-C4-C5 -56°; C3-C4-C5-O6 89°; C4-C5-O6-H29 -175°,0.038

C=CC[C@H](CN)Oc1ccccc1

conformer,shape,energy above the lowest (eV)
1,C1-C2-C3-C4 118°; C2-C3-C4-C5 -75°; C3-C4-C5-N6 178°; C4-C5-N6-H22 -64°; C3-C4-O7-C8 -80°,0.000
2,C1-C2-C3-C4 121°; C2-C3-C4-C5 -177°; C3-C4-C5-N6 180°; C4-C5-N6-H22 -177°; C3-C4-O7-C8 -121°,0.026
3,C1-C2-C3-C4 -124°; C2-C3-C4-C5 52°; C3-C4-C5-N6 56°; C4-C5-N6-H22 161°; C3-C4-O7-C8 -78°,0.027
4,C1-C2-C3-C4 121°; C2-C3-C4-C5 -59°; C3-C4-C5-N6 -55°; C4-C5-N6-H22 -51°; C3-C4-O7-C8 -158°,0.034
5,C1-C2-C3-C4 -124°; C2-C3-C4-C5 57°; C3-C4-C5-N6 175°; C4-C5-N6-H22 67°; C3-C4-O7-C8 -95°,0.048

CC(=O)NC(=O)CC(=O)C#N

conformer,shape,energy above the lowest (eV)
1,C1-C2-N4-C5 178°; C2-N4-C5-O6 180°; N4-C5-C7-C8 -65°; C5-C7-C8-O9 -21°,0.000
2,C1-C2-N4-C5 -180°; C2-N4-C5-O6 177°; N4-C5-C7-C8 -173°; C5-C7-C8-O9 -114°,0.071
3,C1-C2-N4-C5 1°; C2-N4-C5-O6 0°; N4-C5-C7-C8 -36°; C5-C7-C8-O9 37°; hydrogen bond N4-H···O9 2.04 Å,0.111
4,C1-C2-N4-C5 -2°; C2-N4-C5-O6 1°; N4-C5-C7-C8 -174°; C5-C7-C8-O9 -112°,0.126